Geometry and vibrations of CN(C)[C@@H]1CC[C@H](C(=O)O)[C@](F)(NCF)C1, C10H18F2N2O2, calculated (gas phase, Å, at the energy minimum)

Vibrational wavenumbers, cm⁻¹: 48, 49, 62, 67, 74, 131, 157, 169, 184, 240, 254, 255, 272, 288, 308, 316, 360, 388, 405, 428, 449, 462, 506, 528, 540, 609, 628, 645, 690, 753, 801, 834, 856, 888, 903, 966, 967, 990, 1009, 1060, 1070, 1077, 1096, 1106, 1123, 1142, 1155, 1170, 1185, 1192, 1202, 1237, 1259, 1277, 1294, 1315, 1318, 1334, 1342, 1360, 1381, 1393, 1397, 1426, 1432, 1437, 1448, 1474, 1478, 1489, 1494, 1500, 1507, 1514, 1523, 1527, 1549, 1816, 2946, 2960, 3044, 3050, 3064, 3066, 3070, 3078, 3079, 3079, 3095, 3118, 3119, 3122, 3136, 3141, 3617, 3760
Zero-point energy: 181.7 kcal/mol
Entropy at 298.15 K (vibrations below 60 cm^-1 counted as 60): 540.1 J/(mol K)
Rotational constants (GHz): 0.613, 0.439, 0.346

34
C10H18F2N2O2
C 0.390 0.886 -1.021
O -1.634 0.189 -3.521
F 2.843 -0.972 -2.015
C -0.206 -2.118 2.123
H 2.103 -0.785 2.480
H 0.073 1.183 1.679
C 2.543 0.387 -2.077
C 0.588 -0.138 0.079
C 1.240 -0.502 3.102
H -1.149 -2.282 1.608
H 0.849 1.075 -3.010
C -1.938 1.324 -0.150
H 1.650 -0.188 0.324
C -0.243 0.199 1.324
H 1.344 0.546 3.379
H 3.041 0.780 -2.959
H 2.962 0.832 -1.176
N 1.148 0.593 -2.179
N -0.038 -0.712 2.449
H -0.223 -2.692 3.049
H -2.990 1.353 -0.438
H -1.919 -0.622 -3.963
H 1.279 -1.102 4.011
O -1.866 -1.187 -1.771
C -1.718 0.293 0.953
H -2.284 0.578 1.840
C -1.565 -0.106 -2.204
F 0.795 2.141 -0.488
H 0.605 -2.517 1.496
H -2.084 -0.676 0.620
H -1.127 1.954 -2.047
H -1.681 2.316 0.224
C -1.084 1.079 -1.398
H 0.295 -1.108 -0.322